## Electron affinities of radicals (computed, isolated molecules, 298.15 K, ±0.5 kcal/mol)

| radical | anion | electron affinity (kcal/mol) |
| --- | --- | --- |
| [C]#CC(C=C)OC#N | [C-]#CC(C=C)OC#N | 89.5 |
| C=C[C](C#N)OC#N | C=C[C-](C#N)OC#N | 57.5 |
| C=C[C](C=O)OC#N | C=C[C-](C=O)OC#N | 61.2 |
| C=CC(CC([O])=O)OC#N | C=CC(CC(=O)[O-])OC#N | 94.4 |
| [CH2]C(=O)CC(C=C)OC#N | C=CC(CC([CH2-])=O)OC#N | 56.9 |
| C=CC(C[NH])OC#N | C=CC(C[NH-])OC#N | 37.0 |
| C=CC(C[O])OC#N | C=CC(C[O-])OC#N | 61.9 |